## Conformers (calculated, isolated molecules, atoms numbered as in the SMILES, hydrogens last, from a machine-learned potential, ±0.4 kJ/mol)

### CP(C)/C=C/c1cccc(C=O)c1

conformer	shape	energy above the lowest (kJ/mol)
1	C1-P2-C4-C5 128°; C4-C5-C6-C7 168°; C9-C10-C11-O12 -180°	0.0
2	C1-P2-C4-C5 -129°; C4-C5-C6-C7 -6°; C9-C10-C11-O12 180°	0.5
3	C1-P2-C4-C5 -122°; C4-C5-C6-C7 11°; C9-C10-C11-O12 180°	0.6
4	C1-P2-C4-C5 -131°; C4-C5-C6-C7 -10°; C9-C10-C11-O12 0°	0.6
5	C1-P2-C4-C5 20°; C4-C5-C6-C7 172°; C9-C10-C11-O12 -1°	0.9

### CP(C)/C=C\c1cccc(C=O)c1

conformer	shape	energy above the lowest (kJ/mol)
1	C1-P2-C4-C5 61°; C4-C5-C6-C7 -152°; C9-C10-C11-O12 1°	0.0
2	C1-P2-C4-C5 59°; C4-C5-C6-C7 30°; C9-C10-C11-O12 -180°	0.8
3	C1-P2-C4-C5 110°; C4-C5-C6-C7 -31°; C9-C10-C11-O12 -179°	2.7